Bond dissociation enthalpies, computed (gas phase, 298.15 K, some bonds left out, from a machine-learned potential, ±2 kJ/mol)

C=C(C)CCO[N+](=O)[O-]:

bond  radicals formed                   bond dissociation enthalpy (kJ/mol)
C-H   [CH]=C(C)CCO[N+](=O)[O-] + [H]    470
C-C   C=[C]CCO[N+](=O)[O-] + [CH3]      418
C-C   C=[C]C + [CH2]CO[N+](=O)[O-]      415
C-H   [CH2]C(=C)CCO[N+](=O)[O-] + [H]   371
C-H   C=C(C)[CH]CO[N+](=O)[O-] + [H]    367
C-O   [CH2]CC(=C)C + [O][N+](=O)[O-]    349
C-C   [CH2]C(=C)C + [CH2]O[N+](=O)[O-]  322
N-O   C=C(C)CC[O] + O=[N+][O-]          174

N#Cc1cnc(C(F)(F)F)cn1:

bond  radicals formed                bond dissociation enthalpy (kJ/mol)
C-C   [C]#N + FC(F)(F)c1cn[c]cn1     518
C-F   N#Cc1cnc([C](F)F)cn1 + [F]     482
C-H   N#Cc1[c]nc(C(F)(F)F)cn1 + [H]  459
C-H   N#Cc1cnc(C(F)(F)F)[c]n1 + [H]  459
C-C   N#Cc1cn[c]cn1 + F[C](F)F       428

FC1CCCO1:

bond  radicals formed    bond dissociation enthalpy (kJ/mol)
C-F   [F] + [CH]1CCCO1   493
C-H   F[C]1CCCO1 + [H]   420
C-H   FC1[CH]CCO1 + [H]  417
C-H   FC1C[CH]CO1 + [H]  413
C-H   FC1CC[CH]O1 + [H]  401

COC(CC(C)C)(OC)C(C)C:

bond  radicals formed                 bond dissociation enthalpy (kJ/mol)
C-H   [CH2]C(C)CC(OC)(OC)C(C)C + [H]  427
C-H   [CH2]C(C)C(CC(C)C)(OC)OC + [H]  422
C-H   COC([CH]C(C)C)(OC)C(C)C + [H]   404
C-H   [CH2]OC(CC(C)C)(OC)C(C)C + [H]  401
C-H   COC(C[C](C)C)(OC)C(C)C + [H]    399
C-H   COC(CC(C)C)(OC)[C](C)C + [H]    393
C-C   C[CH]CC(OC)(OC)C(C)C + [CH3]    363
C-O   C[O] + CO[C](CC(C)C)C(C)C       362
C-C   C[CH]C(CC(C)C)(OC)OC + [CH3]    358
C-C   [CH2]C(OC)(OC)C(C)C + C[CH]C    356
C-C   CO[C](OC)C(C)C + [CH2]C(C)C     350
C-C   CO[C](CC(C)C)OC + C[CH]C        342
C-O   [CH3] + COC([O])(CC(C)C)C(C)C   335

N#Cc1ccc(C(=O)C(=O)F)cc1:

bond  radicals formed                   bond dissociation enthalpy (kJ/mol)
C-C   [C]#N + O=C(F)C(=O)c1cc[c]cc1     551
C-H   N#Cc1[c]cc(C(=O)C(=O)F)cc1 + [H]  481
C-F   N#Cc1ccc(C(=O)[C]=O)cc1 + [F]     476
C-H   N#Cc1c[c]c(C(=O)C(=O)F)cc1 + [H]  475
C-C   N#Cc1cc[c]cc1 + O=[C]C(=O)F       408
C-C   N#Cc1ccc([C]=O)cc1 + O=[C]F       333

COC(=O)c1coc(SC)n1:

bond  radicals formed               bond dissociation enthalpy (kJ/mol)
C-H   COC(=O)c1[c]oc(SC)n1 + [H]    513
C-C   CO[C]=O + CSc1n[c]co1         469
C-O   C[O] + CSc1nc([C]=O)co1       419
C-H   [CH2]OC(=O)c1coc(SC)n1 + [H]  415
C-H   [CH2]Sc1nc(C(=O)OC)co1 + [H]  403
C-S   COC(=O)c1co[c]n1 + C[S]       397
C-O   [CH3] + CSc1nc(C([O])=O)co1   370
C-S   COC(=O)c1coc([S])n1 + [CH3]   292

CC(=O)NCC=CCCN:

bond  radicals formed            bond dissociation enthalpy (kJ/mol)
N-H   CC(=O)[N]CC=CCCN + [H]     456
C-H   CC(=O)NCC=[C]CCN + [H]     454
C-H   CC(=O)NC[C]=CCCN + [H]     453
C-C   [CH]=CCNC(C)=O + [CH2]CN   433
N-H   CC(=O)NCC=CCC[NH] + [H]    418
C-H   [CH2]C(=O)NCC=CCCN + [H]   412
C-N   C[C]=O + [NH]CC=CCCN       411
C-C   [CH2]NC(C)=O + [CH]=CCCN   402
C-H   CC(=O)NCC=CC[CH]N + [H]    392
C-H   CC(=O)NCC=C[CH]CN + [H]    372
C-N   [CH2]CC=CCNC(C)=O + [NH2]  368
C-C   [CH3] + NCCC=CCN[C]=O      367
C-N   CC([NH])=O + [CH2]C=CCCN   345
C-H   CC(=O)N[CH]C=CCCN + [H]    344
C-C   [CH2]C=CCNC(C)=O + [CH2]N  293

O=C(C=CCc1ccccc1)OCC1CC1:

bond  radicals formed                     bond dissociation enthalpy (kJ/mol)
C-H   O=C(C=CCc1cc[c]cc1)OCC1CC1 + [H]    472
C-H   O=C(C=CCc1[c]cccc1)OCC1CC1 + [H]    472
C-H   O=C(C=CCc1c[c]ccc1)OCC1CC1 + [H]    471
C-H   O=C([C]=CCc1ccccc1)OCC1CC1 + [H]    470
C-H   O=C(C=CCc1ccccc1)OCC1[CH]C1 + [H]   457
C-H   O=C(C=[C]Cc1ccccc1)OCC1CC1 + [H]    456
C-H   O=C(C=CCc1ccccc1)OC[C]1CC1 + [H]    451
C-C   O=[C]OCC1CC1 + [CH]=CCc1ccccc1      445
C-O   O=[C]C=CCc1ccccc1 + [O]CC1CC1       415
C-C   [CH2]OC(=O)C=CCc1ccccc1 + [CH]1CC1  411
C-H   O=C(C=CCc1ccccc1)O[CH]C1CC1 + [H]   400
C-C   [CH]=CC(=O)OCC1CC1 + [CH2]c1ccccc1  382
C-O   [O]C(=O)C=CCc1ccccc1 + [CH2]C1CC1   363
C-C   [CH2]C=CC(=O)OCC1CC1 + [c]1ccccc1   363
C-H   O=C(C=C[CH]c1ccccc1)OCC1CC1 + [H]   335